Computed conformers (isolated molecules, atoms numbered as in the SMILES, hydrogens last, ±0.1 kcal/mol)

CN(/C=C/Cc1ccccc1)CBr:

conformer,shape,relative energy (kcal/mol)
1,C1-N2-C3-C4 6°; C3-C4-C5-C6 114°; C4-C5-C6-C7 -47°; C1-N2-C12-Br13 71°,0.00
2,C1-N2-C3-C4 -6°; C3-C4-C5-C6 -2°; C4-C5-C6-C7 95°; C1-N2-C12-Br13 -70°,0.17
3,C1-N2-C3-C4 -5°; C3-C4-C5-C6 120°; C4-C5-C6-C7 134°; C1-N2-C12-Br13 -69°,0.49
4,C1-N2-C3-C4 -8°; C3-C4-C5-C6 113°; C4-C5-C6-C7 -62°; C1-N2-C12-Br13 -70°,0.51
5,C1-N2-C3-C4 -148°; C3-C4-C5-C6 -122°; C4-C5-C6-C7 -155°; C1-N2-C12-Br13 72°,0.86

CN(/C=C/Cc1ccccc1)C[C@@H]1CO1:

conformer,shape,relative energy (kcal/mol)
1,C1-N2-C3-C4 -7°; C3-C4-C5-C6 -4°; C4-C5-C6-C7 -86°; C1-N2-C12-C13 -65°; N2-C12-C13-C14 150°,0.00
2,C1-N2-C3-C4 -7°; C3-C4-C5-C6 114°; C4-C5-C6-C7 120°; C1-N2-C12-C13 -65°; N2-C12-C13-C14 150°,0.12
3,C1-N2-C3-C4 -7°; C3-C4-C5-C6 -122°; C4-C5-C6-C7 57°; C1-N2-C12-C13 -65°; N2-C12-C13-C14 150°,0.13
4,C1-N2-C3-C4 3°; C3-C4-C5-C6 116°; C4-C5-C6-C7 122°; C1-N2-C12-C13 72°; N2-C12-C13-C14 16°,0.28
5,C1-N2-C3-C4 151°; C3-C4-C5-C6 119°; C4-C5-C6-C7 120°; C1-N2-C12-C13 -68°; N2-C12-C13-C14 152°,0.65

CN(/C=C\Cc1ccccc1)C[C@@H]1CO1:

conformer,shape,relative energy (kcal/mol)
1,C1-N2-C3-C4 166°; C3-C4-C5-C6 101°; C4-C5-C6-C7 -159°; C1-N2-C12-C13 -79°; N2-C12-C13-C14 152°,0.00
2,C1-N2-C3-C4 172°; C3-C4-C5-C6 -85°; C4-C5-C6-C7 146°; C1-N2-C12-C13 -68°; N2-C12-C13-C14 155°,0.07
3,C1-N2-C3-C4 7°; C3-C4-C5-C6 90°; C4-C5-C6-C7 -20°; C1-N2-C12-C13 69°; N2-C12-C13-C14 -97°,0.78
4,C1-N2-C3-C4 -164°; C3-C4-C5-C6 140°; C4-C5-C6-C7 -63°; C1-N2-C12-C13 -63°; N2-C12-C13-C14 152°,0.82
5,C1-N2-C3-C4 -3°; C3-C4-C5-C6 138°; C4-C5-C6-C7 -63°; C1-N2-C12-C13 -68°; N2-C12-C13-C14 150°,1.11

CN(/C=C/Cc1ccccc1)CCCO:

conformer,shape,relative energy (kcal/mol)
1,C1-N2-C3-C4 8°; C3-C4-C5-C6 5°; C4-C5-C6-C7 -92°; C1-N2-C12-C13 -73°; N2-C12-C13-C14 -60°,0.00
2,C1-N2-C3-C4 137°; C3-C4-C5-C6 -114°; C4-C5-C6-C7 50°; C1-N2-C12-C13 149°; N2-C12-C13-C14 -64°,0.69
3,C1-N2-C3-C4 -10°; C3-C4-C5-C6 109°; C4-C5-C6-C7 116°; C1-N2-C12-C13 158°; N2-C12-C13-C14 -59°,0.70
4,C1-N2-C3-C4 -138°; C3-C4-C5-C6 -7°; C4-C5-C6-C7 93°; C1-N2-C12-C13 -64°; N2-C12-C13-C14 -62°,0.80
5,C1-N2-C3-C4 -153°; C3-C4-C5-C6 114°; C4-C5-C6-C7 108°; C1-N2-C12-C13 -111°; N2-C12-C13-C14 -61°,1.91

CN(/C=C\Cc1ccccc1)CCCO:

conformer,shape,relative energy (kcal/mol)
1,C1-N2-C3-C4 -71°; C3-C4-C5-C6 107°; C4-C5-C6-C7 179°; C1-N2-C12-C13 73°; N2-C12-C13-C14 61°,0.00
2,C1-N2-C3-C4 40°; C3-C4-C5-C6 55°; C4-C5-C6-C7 20°; C1-N2-C12-C13 -155°; N2-C12-C13-C14 64°,0.28
3,C1-N2-C3-C4 -139°; C3-C4-C5-C6 152°; C4-C5-C6-C7 105°; C1-N2-C12-C13 -67°; N2-C12-C13-C14 -61°,2.27
4,C1-N2-C3-C4 5°; C3-C4-C5-C6 91°; C4-C5-C6-C7 -20°; C1-N2-C12-C13 64°; N2-C12-C13-C14 61°,2.47
5,C1-N2-C3-C4 1°; C3-C4-C5-C6 -132°; C4-C5-C6-C7 59°; C1-N2-C12-C13 64°; N2-C12-C13-C14 61°,3.39

CN(/C=C/Cc1ccccc1)CO:

conformer,shape,relative energy (kcal/mol)
1,C1-N2-C3-C4 7°; C3-C4-C5-C6 7°; C4-C5-C6-C7 90°; C1-N2-C12-O13 64°; N2-C12-O13-H28 64°,0.00
2,C1-N2-C3-C4 -6°; C3-C4-C5-C6 114°; C4-C5-C6-C7 -64°; C1-N2-C12-O13 -63°; N2-C12-O13-H28 -63°,0.18
3,C1-N2-C3-C4 7°; C3-C4-C5-C6 126°; C4-C5-C6-C7 -48°; C1-N2-C12-O13 64°; N2-C12-O13-H28 64°,0.28
4,C1-N2-C3-C4 -150°; C3-C4-C5-C6 -6°; C4-C5-C6-C7 90°; C1-N2-C12-O13 69°; N2-C12-O13-H28 58°,1.28
5,C1-N2-C3-C4 8°; C3-C4-C5-C6 -119°; C4-C5-C6-C7 64°; C1-N2-C12-O13 67°; N2-C12-O13-H28 -169°,2.15